Calculated reaction enthalpies from bond strengths (gas phase, 298.15 K, bond dissociation enthalpies in kJ/mol, machine-learned potential, ±2 kJ/mol)

CC(=O)Oc1ccc(C(C)C)s1 + O → CC(C)c1ccc(O)s1 + CC(=O)O: ΔH -5 kJ/mol
  broken: C-O in CC(=O)Oc1ccc(C(C)C)s1 417, O-H in O 496
  formed: C-O in CC(C)c1ccc(O)s1 461, O-H in CC(=O)O 457

CC(=O)Oc1ccc(CN)s1 + Cl → CC(=O)Oc1ccc(CCl)s1 + N: ΔH -13 kJ/mol
  broken: C-N in CC(=O)Oc1ccc(CN)s1 294, Cl-H in Cl 431
  formed: C-Cl in CC(=O)Oc1ccc(CCl)s1 289, N-H in N 449